# Computed isomers (isolated molecules, 298.15 K)

## C15H25NO3S3 (±0.014 eV)

isomer: enthalpy above the lowest of these (eV)
CS[C@H]1SCC[C@H](C(=O)O)C[C@]2(NC(C)=O)CCSCC[C@H]12: 0.032
CS[C@H]1SCC[C@H](C(=O)O)C[C@@]2(NC(C)=O)CCSCC[C@H]12: 0.030
CS[C@H]1SCC[C@@H](C(=O)O)C[C@]2(NC(C)=O)CCSCC[C@H]12: 0.000
CS[C@H]1SCC[C@@H](C(=O)O)C[C@]2(NC(C)=O)CCSCC[C@@H]12: 0.037

## C7H9FO2 (±0.009 eV)

O=C[C@H]1CC[C@@H](CF)C1=O: 0.000
O=C[C@H]1CC[C@H](CF)C1=O: 0.002

## C7H13NO (±0.018 eV)

C=CO[C@H](/C=C/C)CN: 1.809
C[C@H]1CCC(=O)[C@@H](N)C1: 0.000
C=CC[C@H](N)CC(C)=O: 0.807
CC/C=C/CNC(C)=O: 0.323
OCC/N=C/C1CCC1: 1.760

## C17H24N2O5 (±0.015 eV)

C[C@H](C(=O)[C@]12CCCC[C@H]1CCOC2)c1ccoc1N(O)/C=N\O: 0.009
C[C@H](C(=O)[C@]12CCCC[C@H]1CCOC2)c1ccoc1N(O)/C=N/O: 0.123
C[C@H](C(=O)[C@@]12CCCC[C@H]1CCOC2)c1ccoc1N(O)/C=N/O: 0.000
C[C@H](C(=O)[C@]12CCCC[C@@H]1CCOC2)c1ccoc1N(O)/C=N\O: 0.280

## C6H9F3O2 (±0.02 eV)

CCCOC(=O)CC(F)(F)F: 0.000
CCCC(=O)OCC(F)(F)F: 0.024

## C9H15NO3 (±0.01 eV)

C=C[C@H](O/C=C\N(C)C)OC(C)=O: 0.039
C=C[C@H](O/C=C/N(C)C)OC(C)=O: 0.000